Bonds broken and formed (calculated, isolated molecules, 298.15 K, bond dissociation enthalpies in kJ/mol, ±2 kJ/mol)

O=Cc1cccnc1CO + F → OCc1ncccc1F + C=O
Broken: C-C in O=Cc1cccnc1CO 409, F-H in F 570
Formed: C-F in OCc1ncccc1F 525, C-H in C=O 368
ΔH = 979 - 893 = 86 kJ/mol